# Computed deprotonation enthalpies of c1nnc2c(n1)NCC2 (gas phase, 298.15 K, from a machine-learned potential, ±0.5 kcal/mol)

ion formed: atom; deprotonation enthalpy (kcal/mol)
c1nnc2c(n1)[N-]CC2: N; 344.1